Calculated positions (pm), a relaxed molecule. Atoms in no particular order

atom x y z
C1 34.5 -325.5 -75.3
F2 -405.1 172.0 -262.4
C3 -325.3 49.1 -79.1
C4 -105.0 218.6 -68.0
C5 358.0 -8.2 117.9
H6 38.6 -382.4 17.4
H7 -70.3 -306.9 -98.1
O8 197.6 -155.4 -124.1
H9 -194.7 319.1 -237.1
H10 36.7 185.8 156.8
H11 434.5 -55.2 178.3
C12 -310.6 153.2 -168.9
H13 -411.9 -15.0 -85.2
C14 105.4 -194.7 -57.7
H15 -236.4 -50.8 88.2
H16 375.8 -3.5 11.4
H17 196.2 -53.5 260.4
C18 220.1 -6.5 165.5
O19 50.7 -124.6 44.0
C20 -115.9 114.5 24.4
O21 301.1 110.4 175.4
C22 -7.0 91.0 125.3
H23 -47.1 41.8 214.1
C24 -226.9 30.4 17.4
C25 -202.1 238.8 -165.4
H26 142.5 47.8 -24.7
H27 -19.6 284.9 -63.6
C28 105.7 5.9 69.0
H29 80.9 -381.3 -155.7

Bonds of each atom but hydrogen, with their lengths:
C1: H6 108.8, H7 108.9, C14 149.8, H29 108.3
F2: C12 134.3
C3: C12 138.3, H13 107.9, C24 139.1
C4: C20 139.6, C25 139.0, H27 108.2
C5: H11 108.2, H16 108.1, C18 145.9, O21 143.6
O8: C14 120.2
C12: F2 134.3, C3 138.3, C25 138.2
C14: C1 149.8, O8 120.2, O19 135.1
C18: C5 145.9, H17 108.6, O21 142.6, C28 150.2
O19: C14 135.1, C28 143.8
C20: C4 139.6, C22 150.3, C24 139.4
O21: C5 143.6, C18 142.6
C22: H10 109.0, C20 150.3, H23 109.2, C28 152.0
C24: C3 139.1, H15 108.1, C20 139.4
C25: C4 139.0, H9 107.9, C12 138.2
C28: C18 150.2, O19 143.8, C22 152.0, H26 109.0

Double bond: O8=C14
Aromatic bonds: C3:C12, C3:C24, C4:C20, C4:C25, C12:C25, C20:C24

SMILES: CC(=O)O[C@@H](Cc1ccc(F)cc1)[C@H]1CO1

Atoms in the order of the SMILES: C1, C14, O8, O19, C28, C22, C20, C24, C3, C12, F2, C25, C4, C18, C5, O21